# Calculated bond dissociation enthalpy by substituent (gas phase, 298.15 K, from a machine-learned potential, ±1.9 kJ/mol)

substituent,molecule,product,bond dissociation enthalpy (kJ/mol)
trimethylsilyl,C[Si](C)(C)c1ccc(OC(F)(F)F)cc1,C[Si](C)(C)c1c[c]c(OC(F)(F)F)cc1 + [H],474.6
methoxymethyl,COCc1ccc(OC(F)(F)F)cc1,COCc1c[c]c(OC(F)(F)F)cc1 + [H],475.8
amino,Nc1ccc(OC(F)(F)F)cc1,Nc1c[c]c(OC(F)(F)F)cc1 + [H],476.1
H,FC(F)(F)Oc1ccccc1,FC(F)(F)Oc1[c]cccc1 + [H],476.7
4-pyridyl,FC(F)(F)Oc1ccc(-c2ccncc2)cc1,FC(F)(F)Oc1[c]cc(-c2ccncc2)cc1 + [H],477.0
ethynyl,C#Cc1ccc(OC(F)(F)F)cc1,C#Cc1c[c]c(OC(F)(F)F)cc1 + [H],477.6

substituent,molecule,product,bond dissociation enthalpy (kJ/mol)
methoxycarbonyl,COC(=O)CSCNC(C)=O,COC(=O)CS[CH]NC(C)=O + [H],371.0
carboxy,CC(=O)NCSCC(=O)O,CC(=O)N[CH]SCC(=O)O + [H],372.4
dimethylamino,CC(=O)NCSCN(C)C,CC(=O)N[CH]SCN(C)C + [H],373.2
benzyl,CC(=O)NCSCCc1ccccc1,CC(=O)N[CH]SCCc1ccccc1 + [H],374.8
aminomethyl,CC(=O)NCSCCN,CC(=O)N[CH]SCCN + [H],374.9
methoxy,COCSCNC(C)=O,COCS[CH]NC(C)=O + [H],375.4
fluoro,CC(=O)NCSCF,CC(=O)N[CH]SCF + [H],376.4
methylsulfonyl,CC(=O)NCSCS(C)(=O)=O,CC(=O)N[CH]SCS(C)(=O)=O + [H],376.6
formyl,CC(=O)NCSCC=O,CC(=O)N[CH]SCC=O + [H],377.4
hydroxymethyl,CC(=O)NCSCCO,CC(=O)N[CH]SCCO + [H],377.7
ethynyl,C#CCSCNC(C)=O,C#CCS[CH]NC(C)=O + [H],378.6
amino,CC(=O)NCSCN,CC(=O)N[CH]SCN + [H],378.9
phenyl,CC(=O)NCSCc1ccccc1,CC(=O)N[CH]SCc1ccccc1 + [H],379.0
nitro,CC(=O)NCSC[N+](=O)[O-],CC(=O)N[CH]SC[N+](=O)[O-] + [H],380.4
chloro,CC(=O)NCSCCl,CC(=O)N[CH]SCCl + [H],380.8
bromo,CC(=O)NCSCBr,CC(=O)N[CH]SCBr + [H],381.5
acetamido,CC(=O)NCSCNC(C)=O,CC(=O)N[CH]SCNC(C)=O + [H],381.8
cyclopropyl,CC(=O)NCSCC1CC1,CC(=O)N[CH]SCC1CC1 + [H],381.8
methyl,CCSCNC(C)=O,CCS[CH]NC(C)=O + [H],382.7
H,CSCNC(C)=O,CS[CH]NC(C)=O + [H],383.2
acetyl,CC(=O)CSCNC(C)=O,CC(=O)CS[CH]NC(C)=O + [H],383.5
tert-butyl,CC(=O)NCSCC(C)(C)C,CC(=O)N[CH]SCC(C)(C)C + [H],383.6
trifluoromethyl,CC(=O)NCSCC(F)(F)F,CC(=O)N[CH]SCC(F)(F)F + [H],383.8
mercapto,CC(=O)NCSCS,CC(=O)N[CH]SCS + [H],384.0
cyano,CC(=O)NCSCC#N,CC(=O)N[CH]SCC#N + [H],384.1
carbamoyl,CC(=O)NCSCC(N)=O,CC(=O)N[CH]SCC(N)=O + [H],384.2
isopropyl,CC(=O)NCSCC(C)C,CC(=O)N[CH]SCC(C)C + [H],384.3
hydroxy,CC(=O)NCSCO,CC(=O)N[CH]SCO + [H],386.5
vinyl,C=CCSCNC(C)=O,C=CCS[CH]NC(C)=O + [H],386.7
4-pyridyl,CC(=O)NCSCc1ccncc1,CC(=O)N[CH]SCc1ccncc1 + [H],389.9
acetoxy,CC(=O)NCSCOC(C)=O,CC(=O)N[CH]SCOC(C)=O + [H],391.9

substituent,molecule,product,bond dissociation enthalpy (kJ/mol)
2-thienyl,O=[N+]([O-])PCc1cccs1,O=[N+]([O-])P[CH]c1cccs1 + [H],351.8
isopropenyl,C=C(C)CP[N+](=O)[O-],C=C(C)[CH]P[N+](=O)[O-] + [H],364.8
cyano,N#CCP[N+](=O)[O-],N#C[CH]P[N+](=O)[O-] + [H],384.1
carboxy,O=C(O)CP[N+](=O)[O-],O=C(O)[CH]P[N+](=O)[O-] + [H],393.3
isopropyl,CC(C)CP[N+](=O)[O-],CC(C)[CH]P[N+](=O)[O-] + [H],401.5
benzyl,O=[N+]([O-])PCCc1ccccc1,O=[N+]([O-])P[CH]Cc1ccccc1 + [H],405.1
chloromethyl,O=[N+]([O-])PCCCl,O=[N+]([O-])P[CH]CCl + [H],407.2
H,CP[N+](=O)[O-],[CH2]P[N+](=O)[O-] + [H],417.0